Calculated geometry (gas phase, Å, at the energy minimum)

N[C@@H]1C[C@@H](C(F)(F)F)C[C@H]1C(F)F, C7H10F5N

23
C7H10F5N
C -0.8323 -0.9526 0.2670
F -1.4581 2.2198 0.2646
F 0.5359 -1.4093 -3.1576
H -1.7605 -0.4785 -0.0531
H 1.5966 0.6298 -1.4093
C -0.3746 -1.4757 -2.1750
H 1.3722 -0.3051 2.6689
H 1.5654 1.1712 0.8907
H -0.8749 0.3521 2.0065
F -0.7445 -2.7589 -2.0669
H 1.0216 -1.5819 -0.6196
F -1.4494 -0.7934 -2.5945
H 0.2863 3.1166 -0.0453
H -1.0588 -1.9512 0.6370
F -0.1050 2.8037 1.8782
H 0.4445 -1.6276 2.5178
C 0.6130 0.5150 -0.9618
H -0.1017 1.0694 -1.5726
N 0.8791 -0.8774 1.9952
C -0.1472 -0.0822 1.3174
C -0.1418 2.3467 0.5961
C 0.5604 1.0190 0.4966
C 0.1740 -0.9495 -0.8803

Rotational constants (GHz): 1.399, 0.465, 0.411

CC(=O)[C@@H]1NCC[C@@H](S[C@@H]2CCCCN2)O1, C11H20N2O2S

36
C11H20N2O2S
H 0.1222 -0.6512 2.8756
C -3.6330 0.0155 -0.6099
H -3.6086 -0.1623 0.4695
C 2.1119 -1.1931 1.0059
N 3.4240 -1.3633 0.4918
H 2.9137 0.7165 -2.1712
H 1.4396 -1.8977 0.5049
S 0.3508 -0.3440 -1.5292
O 1.5583 0.1265 0.8431
H 0.2185 -2.4006 2.7327
C 2.9507 0.4592 -1.1125
C 3.5185 -0.9399 -0.9006
O 3.1073 -1.4064 3.1596
H 0.8103 -1.6103 4.2169
N -1.2818 1.7154 -0.9836
C 0.7212 -1.5220 3.1391
H -4.4968 -0.5233 -1.0002
H 2.9669 -1.6611 -1.5083
H 1.2032 1.5914 -0.4710
C 1.5583 0.5648 -0.5045
C -3.7683 1.5125 -0.8663
C -2.3488 -0.5286 -1.2324
H 3.5852 1.1883 -0.6044
H 4.0874 -0.8856 1.0897
H -2.2107 -1.5816 -0.9833
H -2.4032 -0.4534 -2.3227
H -3.9059 1.6889 -1.9373
H -4.6477 1.9117 -0.3581
C 2.0823 -1.3920 2.5202
H -2.5707 3.3079 -0.6344
H -1.0384 0.1459 0.3350
H -2.4244 2.1601 0.6869
C -1.1535 0.2842 -0.7443
H 4.5608 -0.9869 -1.2101
C -2.5149 2.2454 -0.3996
H -1.2845 1.8691 -1.9871

Rotational constants (GHz): 0.808, 0.275, 0.233

CC(=O)[C@@H]1NCC[C@@H](S[C@H]2CCCCN2)O1, C11H20N2O2S

36
C11H20N2O2S
H 1.7855 -3.0303 1.6376
C -0.2602 -3.5717 1.1410
H 1.3082 3.7261 0.3270
C 1.0103 2.9702 -0.4001
C 0.7723 -2.6580 1.7954
O -0.6856 -0.7760 1.3196
H 0.3010 2.1343 -2.9563
C -1.6236 -1.6717 0.6880
S 1.3295 -1.1831 -0.4376
H -4.1497 0.7331 0.5723
H 0.7052 1.4107 1.0598
H -3.1971 0.1537 -0.8182
C 1.7246 3.1854 -1.7295
H -0.1430 0.5832 -1.0980
N 1.6100 0.7328 -2.1739
C -2.9677 -0.9985 0.9600
H -0.2798 -4.5421 1.6329
H 0.0019 -3.7401 0.0952
C 1.3637 2.0721 -2.7069
O -3.7623 -1.4950 1.7225
H 2.3477 1.4680 0.4065
N -1.6022 -3.0012 1.1800
C 1.2884 1.5722 0.1531
H -2.0131 -3.0292 2.1049
H 0.5897 -2.6139 2.8709
C 0.9320 0.5312 -0.9013
C 0.6523 -1.2372 1.2540
H -1.4006 -1.6851 -0.3845
H 1.2168 -0.5427 1.8709
H -0.0678 3.0844 -0.5507
H 1.4647 4.1568 -2.1537
H 2.8065 3.1818 -1.5678
H -2.3834 0.9931 0.4958
H 2.6069 0.6053 -2.0313
H 1.9187 2.1711 -3.6391
C -3.1997 0.3105 0.2617

Rotational constants (GHz): 0.768, 0.302, 0.247

CC(=O)[C@@H]1NCC[C@H](S[C@H]2CCCCN2)O1, C11H20N2O2S

36
C11H20N2O2S
C 0.5319 -0.8400 2.9401
H 2.3736 0.2330 1.0865
C 0.4834 -0.3545 1.4898
C 1.1450 -2.2319 3.0527
H 0.2398 -0.3895 -1.2751
S -0.8571 -1.2512 0.6321
H 1.2329 -2.5147 4.1020
H 2.9377 -3.2613 2.4018
C -1.7242 -1.0142 -1.9458
C 2.3702 -1.8038 0.9187
H 0.2026 0.6973 1.4582
H -2.4114 -0.5354 -3.9496
H -0.4694 -0.8118 3.3720
C 2.5067 -2.2592 2.3672
H 1.1491 -0.1319 3.5011
H -1.0221 4.8235 -0.3176
H 0.3807 3.9437 -0.9805
O -2.5524 3.6100 -1.9356
C -0.7993 -0.3729 -0.9264
H -0.5279 3.2420 0.3488
H 3.3409 -1.7625 0.4257
H 1.7571 -2.5239 0.3729
N -1.8902 1.2358 -2.9944
H 0.4872 -2.9639 2.5775
H -2.7388 -1.0266 -1.5432
H -1.4136 -2.0420 -2.1372
N 1.7407 -0.4919 0.7695
C -1.0880 1.7297 -1.9326
H -2.8617 1.4599 -2.8185
H -0.0362 1.7228 -2.2482
H -0.6897 -0.3024 -3.6913
C -1.5199 3.1379 -1.5231
C -0.6178 3.8448 -0.5538
H 3.1955 -1.5916 2.8944
O -1.1810 0.9824 -0.7081
C -1.6742 -0.1857 -3.2296

Rotational constants (GHz): 0.906, 0.256, 0.227

O=CCC(=O)/C=C\C[N+](=O)[O-], C6H7NO4

18
C6H7NO4
H 2.1611 -0.6153 -2.3194
C 0.6024 0.5667 -3.1583
O -2.0874 0.4052 3.3884
N -0.9191 0.0519 3.3749
C -0.1605 0.1225 2.0793
H 0.6143 -1.4410 -2.4957
C 1.0837 -0.4969 -2.2020
H 0.6223 -0.6244 2.1450
O -0.0209 1.5427 -2.8242
H 0.8622 0.3960 -4.2166
H 0.3208 1.0999 2.0856
C -0.6522 -0.1828 -0.3618
C -1.0631 -0.0465 0.9049
H -2.1218 -0.0440 1.1226
O 1.6634 0.0634 0.0326
O -0.2854 -0.3239 4.3463
C 0.7698 -0.1764 -0.7572
H -1.3895 -0.2971 -1.1442

Rotational constants (GHz): 3.126, 0.448, 0.413

CS[C@@H]1CC[C@@H](C(C)(C)CN(C)C)[C@H](Cl)C1, C13H26ClNS

42
C13H26ClNS
H -2.2726 -1.3753 1.0043
H 0.9951 2.7571 -0.6984
H 1.5713 -1.3405 1.6238
C 0.1880 1.5275 -2.2714
H -1.8991 -1.6131 2.7087
H -2.2554 0.3414 -0.1764
C 1.2012 1.7921 -1.1680
C 1.7929 -2.9633 -0.1024
H 0.3593 -2.4052 2.3094
C -0.2419 0.5908 0.5584
C 0.5484 -1.6921 1.4897
H 0.4286 0.5733 -2.7505
C -0.0391 4.2701 -2.8452
C -1.8367 -0.9061 1.8799
H 1.4178 -0.2495 -0.5190
S 0.3210 2.6983 -3.6493
H -0.3238 -4.1951 0.9332
H -0.4752 1.5654 1.0061
Cl 2.4715 1.1103 1.0671
H -1.4714 2.3993 -1.2321
H -0.0126 5.0192 -3.6331
C -1.2018 1.4334 -1.6694
H -0.6180 0.9826 3.2821
C -0.3752 -0.4764 1.6967
C 1.1407 0.7130 -0.0938
H 2.5553 -2.1859 -0.1380
H -1.5037 -3.0297 0.3145
H 0.7117 4.5227 -2.1005
C -1.2483 0.3610 -0.5866
C 0.0264 0.1339 3.0488
H -1.0565 -0.6203 -1.0282
H 2.0975 -3.7075 0.6493
H -1.0295 4.2744 -2.3968
H 2.2094 1.8350 -1.5776
H -0.4842 -3.9172 -0.8122
H -0.1009 -0.6059 3.8413
C -0.5075 -3.4307 0.1619
H -2.4543 -0.0426 2.1348
H -1.9339 1.2140 -2.4468
H 1.7554 -3.4562 -1.0729
H 1.0563 0.4744 3.0625
N 0.4938 -2.3766 0.1960

Rotational constants (GHz): 0.608, 0.251, 0.237